Dissociation curves (calculated, gas phase, molecules kept rigid in the shapes that they have in contact, zero with the same shapes far apart, from a machine-learned potential, ±0.004 eV):

**C=C(C)[S@@](C)=O and uracil (O=c1cc[nH]c(=O)[nH]1), O···H**

distance (Å): energy (eV)
- 1.35: -0.250
- 1.55: -0.589
- 1.75: -0.662
- 1.95: -0.623
- 2.15: -0.545
- 2.45: -0.422
- 2.75: -0.321
- 3.25: -0.205
- 3.75: -0.136
- 4.75: -0.068
- 5.75: -0.039
- 7.75: -0.018

**C[S@@](=O)/C=C/Cl and 2-pyridone (O=c1cccc[nH]1), S···O**

- 2.69: -0.342
- 2.89: -0.582
- 3.09: -0.637
- 3.29: -0.605
- 3.49: -0.538
- 3.79: -0.426
- 4.09: -0.328
- 4.59: -0.212
- 5.09: -0.141
- 6.09: -0.069
- 7.09: -0.038
- 9.09: -0.017

**hydroxylamine (NO) and carbon disulfide (S=C=S), N···S**

- 2.84: -0.033
- 3.04: -0.085
- 3.24: -0.097
- 3.44: -0.090
- 3.64: -0.077
- 3.94: -0.057
- 4.24: -0.040
- 4.74: -0.022
- 5.24: -0.012
- 6.24: -0.004
- 7.24: -0.002
- 9.24: 0.000

**water (O) and dimethyl disulfide (CSSC), H···S**

- 2.07: -0.092
- 2.27: -0.183
- 2.47: -0.204
- 2.67: -0.193
- 2.87: -0.169
- 3.17: -0.129
- 3.47: -0.095
- 3.97: -0.056
- 4.47: -0.034
- 5.47: -0.014
- 6.47: -0.006
- 8.47: -0.002

**acrolein (C=CC=O) and glyoxal (O=CC=O), O···C**

- 2.25: -0.110
- 2.45: -0.241
- 2.65: -0.271
- 2.85: -0.256
- 3.05: -0.223
- 3.35: -0.170
- 3.65: -0.126
- 4.15: -0.077
- 4.65: -0.048
- 5.65: -0.020
- 6.65: -0.009
- 8.65: -0.003

**2-pyridone (O=c1cccc[nH]1) and 2-pyridone (O=c1cccc[nH]1), O···H**

- 1.31: -0.340
- 1.51: -0.912
- 1.71: -1.032
- 1.91: -0.968
- 2.11: -0.842
- 2.41: -0.644
- 2.71: -0.482
- 3.21: -0.300
- 3.71: -0.196
- 4.71: -0.095
- 5.71: -0.053
- 7.71: -0.022